# Vibrations, computed (gas phase, harmonic)

## CCC(=S)OC(F)(F)F, C4H5F3OS

Frequencies (harmonic, cm-1): 46, 62, 106, 163, 218, 224, 325, 365, 441, 479, 556, 614, 642, 719, 769, 803, 897, 993, 1078, 1090, 1175, 1223, 1255, 1267, 1291, 1330, 1386, 1415, 1487, 1507, 1517, 3052, 3061, 3128, 3136, 3150
Zero-point energy: 245.0 kJ/mol
Entropy at 298.15 K (vibrations below 60 cm^-1 counted as 60): 401.6 J/(mol K)
Rotational constants (GHz): 1.988, 1.049, 0.817

## CCC(=S)c1ccc(C(F)(F)F)cc1, C10H9F3S

Frequencies (harmonic, cm-1): 4, 17, 57, 90, 138, 156, 208, 225, 238, 279, 374, 391, 407, 411, 440, 493, 540, 586, 592, 641, 643, 709, 760, 785, 805, 850, 869, 925, 982, 993, 1005, 1034, 1069, 1091, 1121, 1134, 1181, 1204, 1212, 1214, 1253, 1316, 1330, 1341, 1358, 1363, 1412, 1442, 1500, 1505, 1516, 1549, 1619, 1662, 3045, 3051, 3114, 3127, 3133, 3203, 3206, 3216, 3222
Zero-point energy: 444.7 kJ/mol
Entropy at 298.15 K (vibrations below 60 cm^-1 counted as 60): 478.9 J/(mol K)
Rotational constants (GHz): 1.423, 0.277, 0.249

## CCCC(=S)CC(=O)O, C6H10O2S

Frequencies (harmonic, cm-1): 34, 43, 61, 82, 131, 205, 245, 294, 323, 375, 450, 514, 573, 656, 679, 752, 784, 885, 891, 912, 946, 1061, 1073, 1103, 1152, 1170, 1218, 1269, 1284, 1310, 1322, 1366, 1378, 1402, 1418, 1456, 1492, 1502, 1507, 1517, 1818, 3033, 3039, 3045, 3048, 3076, 3111, 3119, 3121, 3127, 3766
Zero-point energy: 407.6 kJ/mol
Entropy at 298.15 K (vibrations below 60 cm^-1 counted as 60): 431.6 J/(mol K)
Rotational constants (GHz): 1.581, 0.857, 0.638

## CCCC(=S)CF, C5H9FS

Frequencies (harmonic, cm-1): 63, 67, 92, 166, 239, 256, 321, 386, 448, 533, 755, 771, 888, 908, 988, 1044, 1062, 1078, 1111, 1226, 1237, 1269, 1291, 1314, 1340, 1381, 1408, 1418, 1481, 1486, 1502, 1508, 1514, 3038, 3040, 3051, 3059, 3081, 3112, 3121, 3122, 3132
Zero-point energy: 348.8 kJ/mol
Entropy at 298.15 K (vibrations below 60 cm^-1 counted as 60): 387.0 J/(mol K)
Rotational constants (GHz): 2.545, 1.434, 0.987

## CCCC(=S)Cc1ccccc1, C11H14S

Frequencies (harmonic, cm-1): 30, 38, 68, 82, 120, 193, 231, 264, 275, 345, 390, 411, 444, 481, 536, 601, 628, 694, 713, 766, 802, 825, 860, 868, 902, 930, 942, 989, 1007, 1019, 1050, 1052, 1076, 1090, 1101, 1126, 1173, 1190, 1199, 1220, 1248, 1275, 1297, 1331, 1344, 1363, 1374, 1397, 1419, 1468, 1482, 1488, 1491, 1504, 1510, 1531, 1633, 1651, 3021, 3034, 3040, 3048, 3068, 3092, 3112, 3119, 3120, 3170, 3173, 3187, 3197, 3208
Zero-point energy: 580.9 kJ/mol
Entropy at 298.15 K (vibrations below 60 cm^-1 counted as 60): 456.5 J/(mol K)
Rotational constants (GHz): 1.279, 0.559, 0.507

## CCCC(=S)N(C)C, C6H13NS

Frequencies (harmonic, cm-1): 55, 70, 77, 114, 146, 202, 246, 273, 277, 340, 417, 436, 512, 612, 738, 754, 865, 907, 942, 1060, 1080, 1089, 1114, 1123, 1165, 1182, 1206, 1266, 1295, 1327, 1345, 1385, 1418, 1439, 1450, 1478, 1490, 1495, 1501, 1507, 1509, 1518, 1530, 1561, 3034, 3034, 3036, 3044, 3045, 3080, 3093, 3108, 3117, 3120, 3123, 3146, 3199
Zero-point energy: 488.6 kJ/mol
Entropy at 298.15 K (vibrations below 60 cm^-1 counted as 60): 423.2 J/(mol K)
Rotational constants (GHz): 2.215, 1.157, 0.815